## Bonds broken and formed (computed, gas phase, 298.15 K, bond dissociation enthalpies in kJ/mol, ±2 kJ/mol)

CC(=O)CC(C)(C)S + S (hydrogen sulfide) → CC(C)(S)CS + CC=O (acetaldehyde): ΔH 40 kJ/mol
  broken: C-C in CC(=O)CC(C)(C)S 344, S-H in S (hydrogen sulfide) 380
  formed: C-S in CC(C)(S)CS 311, C-H in CC=O (acetaldehyde) 373